Computed bond dissociation enthalpies (isolated molecules, 298.15 K, machine-learned potential, ±0.02 eV):

**C=Cc1nccc(S)n1**

{"bond": "C-C", "radicals_formed": "vinyl radical ([CH]=C) + Sc1ccn[c]n1", "bond_dissociation_enthalpy_ev": 4.987}
{"bond": "C-S", "radicals_formed": "C=Cc1n[c]ccn1 + sulfanyl radical ([SH])", "bond_dissociation_enthalpy_ev": 3.673}
{"bond": "C-H", "radicals_formed": "[CH]=Cc1nccc(S)n1 + hydrogen atom ([H])", "bond_dissociation_enthalpy_ev": 4.894}
{"bond": "C-H", "radicals_formed": "C=[C]c1nccc(S)n1 + hydrogen atom ([H])", "bond_dissociation_enthalpy_ev": 4.877}
{"bond": "C-H", "radicals_formed": "C=Cc1n[c]cc(S)n1 + hydrogen atom ([H])", "bond_dissociation_enthalpy_ev": 4.627}
{"bond": "C-H", "radicals_formed": "C=Cc1nc[c]c(S)n1 + hydrogen atom ([H])", "bond_dissociation_enthalpy_ev": 4.992}
{"bond": "S-H", "radicals_formed": "C=Cc1nccc([S])n1 + hydrogen atom ([H])", "bond_dissociation_enthalpy_ev": 3.864}

**CCc1ccnc(F)n1**

{"bond": "C-C", "radicals_formed": "methyl radical ([CH3]) + [CH2]c1ccnc(F)n1", "bond_dissociation_enthalpy_ev": 3.481}
{"bond": "C-C", "radicals_formed": "ethyl radical ([CH2]C) + Fc1n[c]ccn1", "bond_dissociation_enthalpy_ev": 4.380}
{"bond": "C-F", "radicals_formed": "CCc1ccn[c]n1 + fluorine atom ([F])", "bond_dissociation_enthalpy_ev": 5.614}
{"bond": "C-H", "radicals_formed": "[CH2]Cc1ccnc(F)n1 + hydrogen atom ([H])", "bond_dissociation_enthalpy_ev": 4.428}
{"bond": "C-H", "radicals_formed": "C[CH]c1ccnc(F)n1 + hydrogen atom ([H])", "bond_dissociation_enthalpy_ev": 3.810}
{"bond": "C-H", "radicals_formed": "CCc1[c]cnc(F)n1 + hydrogen atom ([H])", "bond_dissociation_enthalpy_ev": 5.020}
{"bond": "C-H", "radicals_formed": "CCc1c[c]nc(F)n1 + hydrogen atom ([H])", "bond_dissociation_enthalpy_ev": 4.683}

**CCc1ccnc(O)n1**

{"bond": "C-C", "radicals_formed": "methyl radical ([CH3]) + [CH2]c1ccnc(O)n1", "bond_dissociation_enthalpy_ev": 3.484}
{"bond": "C-C", "radicals_formed": "ethyl radical ([CH2]C) + Oc1n[c]ccn1", "bond_dissociation_enthalpy_ev": 4.327}
{"bond": "C-O", "radicals_formed": "CCc1ccn[c]n1 + hydroxyl radical ([OH])", "bond_dissociation_enthalpy_ev": 5.109}
{"bond": "C-H", "radicals_formed": "[CH2]Cc1ccnc(O)n1 + hydrogen atom ([H])", "bond_dissociation_enthalpy_ev": 4.424}
{"bond": "C-H", "radicals_formed": "C[CH]c1ccnc(O)n1 + hydrogen atom ([H])", "bond_dissociation_enthalpy_ev": 3.824}
{"bond": "C-H", "radicals_formed": "CCc1[c]cnc(O)n1 + hydrogen atom ([H])", "bond_dissociation_enthalpy_ev": 5.016}
{"bond": "C-H", "radicals_formed": "CCc1c[c]nc(O)n1 + hydrogen atom ([H])", "bond_dissociation_enthalpy_ev": 4.647}
{"bond": "O-H", "radicals_formed": "CCc1ccnc([O])n1 + hydrogen atom ([H])", "bond_dissociation_enthalpy_ev": 4.484}

**CCc1nccc(F)n1**

{"bond": "C-C", "radicals_formed": "methyl radical ([CH3]) + [CH2]c1nccc(F)n1", "bond_dissociation_enthalpy_ev": 3.485}
{"bond": "C-C", "radicals_formed": "ethyl radical ([CH2]C) + Fc1ccn[c]n1", "bond_dissociation_enthalpy_ev": 4.457}
{"bond": "C-F", "radicals_formed": "CCc1n[c]ccn1 + fluorine atom ([F])", "bond_dissociation_enthalpy_ev": 5.462}
{"bond": "C-H", "radicals_formed": "[CH2]Cc1nccc(F)n1 + hydrogen atom ([H])", "bond_dissociation_enthalpy_ev": 4.436}
{"bond": "C-H", "radicals_formed": "C[CH]c1nccc(F)n1 + hydrogen atom ([H])", "bond_dissociation_enthalpy_ev": 3.824}
{"bond": "C-H", "radicals_formed": "CCc1n[c]cc(F)n1 + hydrogen atom ([H])", "bond_dissociation_enthalpy_ev": 4.672}
{"bond": "C-H", "radicals_formed": "CCc1nc[c]c(F)n1 + hydrogen atom ([H])", "bond_dissociation_enthalpy_ev": 5.054}

**COc1ccnc(O)n1**

{"bond": "C-O", "radicals_formed": "methyl radical ([CH3]) + [O]c1ccnc(O)n1", "bond_dissociation_enthalpy_ev": 3.456}
{"bond": "C-O", "radicals_formed": "methoxy radical (C[O]) + Oc1n[c]ccn1", "bond_dissociation_enthalpy_ev": 4.638}
{"bond": "C-O", "radicals_formed": "COc1ccn[c]n1 + hydroxyl radical ([OH])", "bond_dissociation_enthalpy_ev": 5.132}
{"bond": "C-H", "radicals_formed": "[CH2]Oc1ccnc(O)n1 + hydrogen atom ([H])", "bond_dissociation_enthalpy_ev": 4.303}
{"bond": "C-H", "radicals_formed": "COc1[c]cnc(O)n1 + hydrogen atom ([H])", "bond_dissociation_enthalpy_ev": 5.092}
{"bond": "C-H", "radicals_formed": "COc1c[c]nc(O)n1 + hydrogen atom ([H])", "bond_dissociation_enthalpy_ev": 4.715}
{"bond": "O-H", "radicals_formed": "COc1ccnc([O])n1 + hydrogen atom ([H])", "bond_dissociation_enthalpy_ev": 4.428}

**COc1nccc(N)n1**

{"bond": "C-O", "radicals_formed": "methyl radical ([CH3]) + Nc1ccnc([O])n1", "bond_dissociation_enthalpy_ev": 3.454}
{"bond": "C-O", "radicals_formed": "methoxy radical (C[O]) + Nc1ccn[c]n1", "bond_dissociation_enthalpy_ev": 4.661}
{"bond": "C-N", "radicals_formed": "COc1n[c]ccn1 + amino radical ([NH2])", "bond_dissociation_enthalpy_ev": 4.670}
{"bond": "C-H", "radicals_formed": "[CH2]Oc1nccc(N)n1 + hydrogen atom ([H])", "bond_dissociation_enthalpy_ev": 4.281}
{"bond": "C-H", "radicals_formed": "COc1n[c]cc(N)n1 + hydrogen atom ([H])", "bond_dissociation_enthalpy_ev": 4.664}
{"bond": "C-H", "radicals_formed": "COc1nc[c]c(N)n1 + hydrogen atom ([H])", "bond_dissociation_enthalpy_ev": 5.016}
{"bond": "N-H", "radicals_formed": "COc1nccc([NH])n1 + hydrogen atom ([H])", "bond_dissociation_enthalpy_ev": 4.344}